**Electron affinities of radicals, computed (gas phase, 298.15 K, ±0.03 eV)**

radical                                              anion                                                 electron affinity (eV)
N#C[C]1CCN(Cc2ccccc2)CC1                             N#C[C-]1CCN(Cc2ccccc2)CC1                             1.408
CNC(=O)[CH]Oc1ccccc1                                 CNC(=O)[CH-]Oc1ccccc1                                 1.454
CC[C]1C(=O)NC1CO                                     CC[C-]1C(=O)NC1CO                                     1.825
C[N]c1cccc(CN(C(N)=O)c2nc(C)sc2N)c1                  C[N-]c1cccc(CN(C(N)=O)c2nc(C)sc2N)c1                  1.911
CNc1cccc(CN(C(N)=O)c2nc(C)sc2[NH])c1                 CNc1cccc(CN(C(N)=O)c2nc(C)sc2[NH-])c1                 2.046
C[N]C1(C(F)(F)F)CC(N)(NC(C)=O)C([N+](=O)[O-])N1CN    C[N-]C1(C(F)(F)F)CC(N)(NC(C)=O)C([N+](=O)[O-])N1CN    2.170
CNC1(C(F)(F)F)CC(N)(NC(C)=O)C([N+](=O)[O-])N1C[NH]   CNC1(C(F)(F)F)CC(N)(NC(C)=O)C([N+](=O)[O-])N1C[NH-]   2.402
CCC1C(=O)NC1C[O]                                     CCC1C(=O)NC1C[O-]                                     2.417
[CH2]C(=O)NC1(N)CC(NC)(C(F)(F)F)N(CN)C1[N+](=O)[O-]  [CH2-]C(=O)NC1(N)CC(NC)(C(F)(F)F)N(CN)C1[N+](=O)[O-]  2.463
CNC1(C(F)(F)F)CC([NH])(NC(C)=O)C([N+](=O)[O-])N1CN   CNC1(C(F)(F)F)CC([NH-])(NC(C)=O)C([N+](=O)[O-])N1CN   2.592
[O]CCC=CCO                                           [O-]CCC=CCO                                           2.688
C#C[N]NC1(O)c2nc(Nc3nnc(Cl)s3)sc2C1(F)C(O)Cl         C#C[N-]NC1(O)c2nc(Nc3nnc(Cl)s3)sc2C1(F)C(O)Cl         2.719
[O]CC=CCCO                                           [O-]CC=CCCO                                           2.723
O=C([N]CC1CC1)c1cccc(C2CC2)c1                        O=C([N-]CC1CC1)c1cccc(C2CC2)c1                        2.921
C[N]C(=O)COc1ccccc1                                  C[N-]C(=O)COc1ccccc1                                  2.972
CCC1C(=O)[N]C1CO                                     CCC1C(=O)[N-]C1CO                                     3.080
CP(CCCO)[N]S(=O)(=O)C1(N)CCN1C#N                     CP(CCCO)[N-]S(=O)(=O)C1(N)CCN1C#N                     3.169
CNC1(C(F)(F)F)CC(N)([N]C(C)=O)C([N+](=O)[O-])N1CN    CNC1(C(F)(F)F)CC(N)([N-]C(C)=O)C([N+](=O)[O-])N1CN    3.583
[C]#CNNC1(O)c2nc(Nc3nnc(Cl)s3)sc2C1(F)C(O)Cl         [C-]#CNNC1(O)c2nc(Nc3nnc(Cl)s3)sc2C1(F)C(O)Cl         3.596
C#CNNC1(O)c2nc([N]c3nnc(Cl)s3)sc2C1(F)C(O)Cl         C#CNNC1(O)c2nc([N-]c3nnc(Cl)s3)sc2C1(F)C(O)Cl         3.807
C#CNNC1([O])c2nc(Nc3nnc(Cl)s3)sc2C1(F)C(O)Cl         C#CNNC1([O-])c2nc(Nc3nnc(Cl)s3)sc2C1(F)C(O)Cl         4.452